Relaxed molecules, calculated positions (Å). Atoms in no particular order

O1: at (-4.242, -4.603, 0.232)
H2: at (1.740, 1.703, 1.527)
C3: at (-2.330, -3.547, 0.969)
C4: at (1.396, 2.472, -0.444)
H5: at (-3.647, -2.338, -0.203)
C6: at (0.502, 2.962, -1.398)
C7: at (-2.718, -2.369, 0.343)
H8: at (0.594, -2.596, 2.332)
C9: at (2.319, 3.332, -2.937)
O10: at (-2.840, -5.750, 1.421)
C11: at (-1.151, -3.657, 1.686)
H12: at (0.383, 2.834, 1.401)
H13: at (0.261, 3.766, -3.368)
N14: at (-3.204, -4.723, 0.866)
H15: at (3.449, 2.030, -0.021)
H16: at (-0.553, 2.997, -1.164)
H17: at (1.120, -0.331, 1.850)
C18: at (-1.892, -1.263, 0.442)
C19: at (0.200, -0.177, 1.274)
C20: at (0.961, 3.389, -2.637)
C21: at (3.214, 2.844, -1.993)
H22: at (-0.893, -4.593, 2.153)
C23: at (0.894, 2.009, 0.899)
H24: at (-2.155, -0.328, -0.031)
N25: at (-0.077, 0.939, 0.735)
H26: at (4.270, 2.795, -2.220)
H27: at (2.676, 3.667, -3.901)
C28: at (-0.333, -2.538, 1.778)
C29: at (2.751, 2.413, -0.752)
C30: at (-0.694, -1.340, 1.161)

SMILES: O=[N+]([O-])c1ccc(/C=N/Cc2ccccc2)cc1


H1: at (-1.695, -0.167, -1.738)
C2: at (-1.309, -0.150, -0.723)
C3: at (3.786, -0.160, -0.488)
O4: at (-3.790, 1.922, 0.534)
H5: at (3.900, -1.169, -0.863)
C6: at (1.871, -0.860, 0.951)
H7: at (0.746, 0.114, -1.203)
H8: at (4.478, 0.585, -0.852)
H9: at (1.998, -0.949, 2.029)
C10: at (-2.111, 0.199, 0.282)
H11: at (2.727, 1.157, 0.757)
H12: at (-3.809, 0.488, -0.975)
C13: at (0.123, -0.543, -0.583)
C14: at (-3.536, 0.597, 0.080)
H15: at (-4.200, -0.037, 0.665)
O16: at (0.520, -0.475, 0.767)
H17: at (-1.727, 0.224, 1.294)
C18: at (2.836, 0.141, 0.395)
H19: at (0.267, -1.563, -0.964)
H20: at (-3.129, 2.492, 0.137)
H21: at (2.051, -1.843, 0.500)

SMILES: C=CCOC/C=C/CO


H1: at (-1.812, 0.289, -3.196)
H2: at (-1.431, 0.149, 1.790)
H3: at (3.001, -2.827, 0.456)
C4: at (-1.490, 0.408, -0.953)
H5: at (-3.269, 2.640, -2.174)
H6: at (-3.267, 0.143, -2.192)
H7: at (-2.857, -0.897, 0.035)
H8: at (-0.419, 0.490, -1.149)
H9: at (-1.450, -1.713, -0.630)
C10: at (-1.776, -0.811, -0.104)
C11: at (3.218, -0.744, 0.932)
H12: at (-1.427, -1.603, 1.867)
C13: at (-2.343, 2.114, -1.955)
C14: at (1.101, -1.906, 0.837)
H15: at (-1.366, 2.438, 0.067)
H16: at (-2.954, 1.645, 0.095)
C17: at (1.147, 0.410, 1.398)
C18: at (-2.036, 1.776, -0.479)
C19: at (0.404, -0.746, 1.180)
H20: at (4.988, -1.471, 0.260)
H21: at (3.086, 1.331, 1.461)
C22: at (-2.281, 0.603, -2.266)
N23: at (4.617, -0.762, 0.872)
C24: at (-1.098, -0.751, 1.269)
H25: at (-1.514, 2.647, -2.419)
C26: at (2.483, -1.911, 0.715)
H27: at (0.554, -2.824, 0.663)
C28: at (2.533, 0.419, 1.279)
H29: at (0.636, 1.327, 1.667)
H30: at (5.026, 0.134, 0.669)

SMILES: Nc1ccc(CCC2CCC2)cc1


C1: at (2.068, 3.989, -1.791)
C2: at (0.830, -0.593, -0.276)
H3: at (0.758, 1.361, 1.593)
C4: at (0.381, 0.875, -0.350)
H5: at (-3.167, -2.941, -0.703)
C6: at (-0.247, -1.493, 0.261)
H7: at (2.342, 1.747, -0.294)
H8: at (1.718, -0.653, 0.359)
H9: at (-1.226, -3.065, 3.111)
C10: at (-1.318, -1.868, -0.553)
C11: at (-0.232, -1.934, 1.583)
N12: at (2.926, 4.616, -2.248)
H13: at (-0.502, 0.924, -0.996)
C14: at (1.008, 3.165, -1.215)
H15: at (1.123, -0.923, -1.275)
H16: at (-3.120, -3.708, 1.651)
H17: at (0.158, 3.169, -1.899)
H18: at (0.672, 3.613, -0.281)
C19: at (-2.321, -3.091, 1.266)
N20: at (-0.008, 1.450, 0.934)
H21: at (0.598, -1.661, 2.223)
C22: at (-1.259, -2.728, 2.084)
C23: at (-2.347, -2.659, -0.058)
H24: at (1.813, 1.287, -1.902)
H25: at (-0.784, 0.932, 1.327)
H26: at (-1.341, -1.541, -1.585)
C27: at (1.478, 1.732, -0.965)

SMILES: N#CCC[C@H](N)Cc1ccccc1